## Computed reaction enthalpies from bond strengths (gas phase, 298.15 K, bond dissociation enthalpies in kJ/mol, from a machine-learned potential, ±1.9 kJ/mol)

Brc1csc(Br)n1 + Cl → Clc1csc(Br)n1 + Br
Broken: C-Br in Brc1csc(Br)n1 341.8, Cl-H in Cl 431.1
Formed: C-Cl in Clc1csc(Br)n1 404.0, Br-H in Br 364.7
ΔH = 772.9 - 768.7 = 4.2 kJ/mol